## Enthalpies of isomers (computed, gas phase, 298.15 K)

### C12H20ClNO2S3 (±1.2 kJ/mol)

| isomer | enthalpy above the lowest of these (kJ/mol) |
| --- | --- |
| O=S(=O)(N[C@]1(Cl)CCCS1)[C@]12CCCC[C@@H]1CCS2 | 16 |
| O=S(=O)(N[C@]1(Cl)CCCS1)[C@@]12CCCC[C@H]1CCS2 | 14 |
| O=S(=O)(N[C@]1(Cl)CCCS1)[C@]12CCCC[C@H]1CCS2 | 1 |
| O=S(=O)(N[C@]1(Cl)CCCS1)[C@@]12CCCC[C@@H]1CCS2 | 0 |

### C7H8N2O3 (±2 kJ/mol)

| isomer | enthalpy above the lowest of these (kJ/mol) |
| --- | --- |
| C=C[C@H](OC/C=C/C#N)[N+](=O)[O-] | 505 |
| O=[N+]([O-])OCCc1ccncc1 | 450 |
| COc1cnccc1C[N+](=O)[O-] | 379 |
| O=[N+]([O-])c1cccc(NCO)c1 | 330 |
| CC(=O)C/C=N\OC(=O)CC#N | 241 |
| COC(=O)c1ccc(OC)nn1 | 181 |
| COc1c(C=O)ccn1C(N)=O | 87 |
| CC(=O)Oc1cnc(CO)nc1 | 77 |
| COC(=O)[C@H]1CC(=O)N(C#N)C1 | 76 |
| O=C(O)[C@H](CO)c1ccncn1 | 29 |
| O=C(O)c1ccnc(CCO)n1 | 20 |
| N#CC[C@H]1C(=O)OC[C@@H]1C(N)=O | 0 |

### C10H16O3 (±1 kJ/mol)

| isomer | enthalpy above the lowest of these (kJ/mol) |
| --- | --- |
| CC(=O)[C@H]1C[C@@H](C(C)(C)C)OC1=O | 1 |
| CC(=O)[C@H]1C[C@H](C(C)(C)C)OC1=O | 0 |

### C7H13NO2S2 (±0.9 kJ/mol)

| isomer | enthalpy above the lowest of these (kJ/mol) |
| --- | --- |
| CS[C@H]1C[C@H](S)N(C=O)[C@H]1CO | 7 |
| CS[C@H]1C[C@@H](S)N(C=O)[C@@H]1CO | 5 |
| CS[C@H]1C[C@@H](S)N(C=O)[C@H]1CO | 3 |
| CS[C@H]1C[C@H](S)N(C=O)[C@@H]1CO | 0 |

### C5H12NOP (±1.5 kJ/mol)

| isomer | enthalpy above the lowest of these (kJ/mol) |
| --- | --- |
| CO[N@]1C[C@H]1P(C)C | 348 |
| C[C@H](CP(C)C)N=O | 269 |
| C/C(CP(C)C)=N/O | 189 |
| CC(=N)OCP(C)C | 88 |
| CP(C)CCC(N)=O | 0 |

### C9H13NS (±2 kJ/mol)

| isomer | enthalpy above the lowest of these (kJ/mol) |
| --- | --- |
| C=C[C@H](C#N)S/C=C/C(C)C | 163 |
| CC(C)[C@H]1N[C@@H]1c1cccs1 | 125 |
| C=Cc1nc(C(C)(C)C)cs1 | 39 |
| CS[C@H](N)Cc1ccccc1 | 20 |
| CC(C)(C)c1cc(S)ccn1 | 0 |

### C15H19N7O2 (±4 kJ/mol)

| isomer | enthalpy above the lowest of these (kJ/mol) |
| --- | --- |
| c1ncc(N(CO[C@H]2CCC[C@@H]3OCN[C@H]32)c2cnnnc2)cn1 | 247 |
| CN(C(=O)C1CCCC1)c1nc(NN/C=C\c2cccnn2)no1 | 221 |
| CC(C)(C)[C@H](N)[C@@H](C(=O)NCc1cnc(C#N)nn1)c1ccon1 | 176 |
| Cc1c([C@H](N)C(C)C)ccc2c(Oc3nnnn3CO)ncnc12 | 59 |
| COC(=O)[C@]1(NCc2cncnc2)CCN[C@H]1Nc1cnccn1 | 0 |

### C7H7NS (±1.7 kJ/mol)

| isomer | enthalpy above the lowest of these (kJ/mol) |
| --- | --- |
| NC=C=Cc1cccs1 | 149 |
| N#C/C=C/C=C/C=C/S | 129 |
| C=C/C=N/c1cccs1 | 101 |
| N=C/C=C/c1cccs1 | 69 |
| S/C=C/c1ccncc1 | 41 |
| CC(=S)c1ccncc1 | 33 |
| N#CCCc1cccs1 | 14 |
| Nc1ccc(C=S)cc1 | 0 |